# Computed geometry and vibrations of O=C1C[C@H](c2ccccc2)CCN1C1CC1, C14H17NO (gas phase, Å, at the energy minimum)

Vibrational wavenumbers, cm⁻¹: 29, 39, 76, 86, 110, 133, 177, 193, 248, 275, 296, 368, 410, 422, 442, 487, 497, 530, 597, 627, 632, 681, 702, 711, 773, 780, 816, 834, 857, 875, 913, 919, 932, 957, 972, 987, 1005, 1019, 1033, 1048, 1053, 1061, 1076, 1085, 1109, 1126, 1142, 1172, 1174, 1188, 1198, 1201, 1224, 1229, 1256, 1276, 1287, 1301, 1320, 1345, 1352, 1359, 1377, 1406, 1410, 1460, 1466, 1473, 1488, 1492, 1514, 1531, 1534, 1633, 1654, 1734, 2987, 3016, 3039, 3044, 3088, 3095, 3120, 3133, 3148, 3163, 3169, 3170, 3186, 3194, 3208, 3238, 3258
Zero-point energy: 7.715 eV
Entropy at 298.15 K (vibrations below 60 cm^-1 counted as 60): 493.1 J/(mol K)
Rotational constants (GHz): 1.635, 0.239, 0.231

33
O=C1C[C@H](c2ccccc2)CCN1C1CC1
C 1.4687 -0.5927 -1.5801
H 2.6296 -1.7914 -4.5408
C 0.0588 -1.2174 0.4046
H 4.7963 -1.2330 -3.4799
N -1.6440 0.3456 1.2691
H 0.7513 1.3811 0.2931
H -2.0030 2.4798 2.8368
H 0.9285 -1.0467 1.0450
H -3.5982 0.1008 4.0426
C 0.1741 -0.3512 -0.8471
C 2.6974 -0.2835 -0.9928
H 4.8294 -0.2638 -1.2014
C 3.8878 -0.5101 -1.6720
C -2.7478 0.5081 3.5196
C 3.8703 -1.0541 -2.9525
C -1.3889 1.2864 0.1815
H -3.8215 2.3717 2.9180
C -0.0168 1.1024 -0.4319
C -2.8317 0.5914 2.0338
H -1.4943 2.2920 0.5863
H 0.0836 1.7664 -1.2913
H -3.7546 0.2591 1.5727
H 0.0448 -2.2777 0.1623
C 1.4646 -1.1360 -2.8632
O -1.6551 -1.8219 1.9429
H 0.5195 -1.3822 -3.3305
C -2.8797 1.8496 2.8529
H -1.7853 0.2465 3.9290
H 2.7288 0.1371 0.0043
C -1.1666 -0.9443 1.2543
H -2.1563 1.1697 -0.5936
H -0.6444 -0.6149 -1.5248
C 2.6545 -1.3671 -3.5469